Reaction enthalpies from bond strengths, calculated (gas phase, 298.15 K, bond dissociation enthalpies in kcal/mol, machine-learned potential, ±0.6 kcal/mol)

CS(=O)(=O)c1cc(N)nc(C2CC2)c1 + hydrogen bromide, Br → bromocyclopropane, BrC1CC1 + CS(=O)(=O)c1ccnc(N)c1; broken C-C in CS(=O)(=O)c1cc(N)nc(C2CC2)c1 112.0, Br-H in hydrogen bromide, Br 87.2; formed C-Br in bromocyclopropane, BrC1CC1 77.5, C-H in CS(=O)(=O)c1ccnc(N)c1 108.0; ΔH 199.2 - 185.5 = 13.7 kcal/mol